Vibrations, computed (gas phase, harmonic)

COCC(=O)C=O, C4H6O3:

Frequencies (harmonic, cm-1): 62, 119, 136, 166, 210, 298, 412, 441, 525, 648, 825, 884, 977, 1055, 1165, 1183, 1208, 1244, 1312, 1363, 1410, 1453, 1485, 1500, 1521, 1763, 1781, 2978, 2993, 3012, 3086, 3091, 3154
Zero-point energy: 2.694 eV
Entropy at 298.15 K (vibrations below 60 cm^-1 counted as 60): 365.2 J/(mol K)
Rotational constants (GHz): 5.620, 1.635, 1.376

COc1ccc(C(=O)C(=O)P(C)C)cc1, C11H13O3P:

Frequencies (harmonic, cm-1): 20, 34, 52, 75, 114, 132, 144, 150, 179, 200, 228, 239, 252, 255, 281, 297, 364, 410, 426, 453, 492, 521, 605, 636, 682, 687, 717, 738, 755, 796, 827, 835, 846, 866, 897, 923, 973, 974, 1001, 1028, 1073, 1097, 1132, 1182, 1198, 1214, 1296, 1307, 1316, 1331, 1336, 1357, 1454, 1466, 1467, 1477, 1480, 1483, 1508, 1516, 1551, 1618, 1652, 1699, 1705, 3029, 3035, 3039, 3100, 3119, 3126, 3144, 3150, 3165, 3200, 3213, 3218, 3231
Zero-point energy: 5.938 eV
Entropy at 298.15 K (vibrations below 60 cm^-1 counted as 60): 534.8 J/(mol K)
Rotational constants (GHz): 1.359, 0.237, 0.218